**Calculated deprotonation enthalpy by substituent (isolated molecules, 298.15 K, from a machine-learned potential, ±0.02 eV)**

substituent,molecule,product,deprotonation enthalpy (eV)
acetoxy,CC(=O)OCOC(=O)CS(C)=O,CC(=O)OCOC(=O)[CH-]S(C)=O,14.911
H,COC(=O)CS(C)=O,COC(=O)[CH-]S(C)=O,15.136
trifluoromethyl,CS(=O)CC(=O)OCC(F)(F)F,CS(=O)[CH-]C(=O)OCC(F)(F)F,14.761
dimethylphosphino,CP(C)COC(=O)CS(C)=O,CP(C)COC(=O)[CH-]S(C)=O,15.023
vinyl,C=CCOC(=O)CS(C)=O,C=CCOC(=O)[CH-]S(C)=O,15.058
bromo,CS(=O)CC(=O)OCBr,CS(=O)[CH-]C(=O)OCBr,14.683
fluoromethyl,CS(=O)CC(=O)OCCF,CS(=O)[CH-]C(=O)OCCF,15.006